Calculated reaction energies (isolated molecules, 298.15 K, from a machine-learned potential, ±0.03 eV)

reaction: type | ΔH (eV) | ΔG (eV)
C=C(O)CC(F)(F)F + ClCl → C=C(O)C(Cl)C(F)(F)F + Cl: chlorination of a saturated carbon | -1.016 | -0.989
C=C(O)CC(F)(F)F + O → CC(O)(O)CC(F)(F)F: addition of water to the C=C bond | -0.728 | -0.215
C=C(O)CC(F)(F)F + O → OCC(O)CC(F)(F)F: addition of water to the C=C bond | -0.281 | 0.208
C=C(O)CC(F)(F)F + C=CC=C → OC1(CC(F)(F)F)CC=CCC1: Diels-Alder reaction with 1,3-butadiene | -1.667 | -0.988
C=C(O)CC(F)(F)F + C → C=C(C)O + CC(F)(F)F: exchange of groups with methane | -0.068 | -0.129
C=C(O)CC(F)(F)F + Br → OC(CBr)CC(F)(F)F: addition of hydrogen bromide to the C=C bond | -0.570 | -0.099
C=C(O)CC(F)(F)F + [H][H] → CC(O)CC(F)(F)F: hydrogenation of the C=C bond | -1.198 | -0.818
C=C(O)CC(F)(F)F + C → C=CO + CCC(F)(F)F: exchange of groups with methane | 0.178 | 0.091
CC(C)(C)C1CC(Br)CCC1S → CC(C)(C)C1C=CCCC1S + Br: loss of hydrogen bromide | 0.756 | 0.267
CC(C)(C)C1CC(Br)CCC1S + C → CC(C)C + CC1CC(Br)CCC1S: exchange of groups with methane | 0.015 | -0.116
CC(C)(C)C1CC(Br)CCC1S → CC(C)(C)C1CC=CCC1S + Br: loss of hydrogen bromide | 0.786 | 0.302
CC(C)(C)C1CC(Br)CCC1S + ClCl → CC(C)(C)C1CC(Cl)(Br)CCC1S + Cl: chlorination of a saturated carbon | -1.240 | -1.207
CC(C)(C)C1CC(Br)CCC1S + C → CC + CC(C)C1CC(Br)CCC1S: exchange of groups with methane | 0.106 | 0.015
CC(C)(C)C1CC(Br)CCC1S + N → CC(C)(C)C1CC(N)CCC1S + Br: exchange of bromine for amino | 0.334 | 0.346
CC(C)(C)C1CC(Br)CCC1S + Cl → CC(C)(C)C1CC(Cl)CCC1S + Br: exchange of bromine for chlorine | 0.087 | 0.085
CC(C)(C)C1CC(Br)CCC1S + ClCl → CC(C)(C)C1CC(Br)C(Cl)CC1S + Cl: chlorination of a saturated carbon | -1.225 | -1.192
FN=CC=CC1CCC1 + C=CC=C → FN=CC1CC=CCC1C1CCC1: Diels-Alder reaction with 1,3-butadiene | -1.581 | -0.931
FN=CC=CC1CCC1 + [H][H] → FNCC=CC1CCC1: hydrogenation of the C=N bond | -0.500 | -0.135
FN=CC=CC1CCC1 + Cl → FN=CC(Cl)CC1CCC1: addition of hydrogen chloride to the C=C bond | -0.385 | 0.089
FN=CC=CC1CCC1 + O → OC(CC=NF)C1CCC1: addition of water to the C=C bond | -0.356 | 0.150
FN=CC=CC1CCC1 + ClCl → FN=CC=CC1(Cl)CCC1 + Cl: chlorination of a saturated carbon | -1.262 | -1.237
FN=CC=CC1CCC1 + [H][H] → FN=CCCC1CCC1: hydrogenation of the C=C bond | -1.087 | -0.717
FN=CC=CC1CCC1 + O → OC(C=NF)CC1CCC1: addition of water to the C=C bond | -0.231 | 0.252
FN=CC=CC1CCC1 + C → C=NF + CC=CC1CCC1: exchange of groups with methane | 0.450 | 0.364